Computed enthalpies of isomers (isolated molecules, 298.15 K)

**C4H7NOS (±0.17 kcal/mol)**

isomer: ΔH relative to the lowest isomer listed (kcal/mol)
- C1N[C@H]2OC[C@H]2S1: 0.0
- C1N[C@H]2OC[C@@H]2S1: 33.2

**C7H11N (±0.4 kcal/mol)**

- C=C(C)N1C=CCC1: 0.0
- C=CC(=C)/C=C/CN: 11.5
- CC#C[C@H]1N[C@@H]1CC: 31.4
- C=C[C@H]1N[C@@H]1C1CC1: 30.5
- C=CCN1C=CCC1: 6.9

**C14H23N5O2S (±0.3 kcal/mol)**

- CCO/C(=C/N1CC[C@H](NN)C1)C(=O)Nc1cnsc1CC: 4.2
- CCO/C(=C\N1CC[C@H](NN)C1)C(=O)Nc1cnsc1CC: 0.0

**C5H8F3NO (±0.5 kcal/mol)**

- CN(C)C(=O)CC(F)(F)F: 0.0
- CN[C@H]1C[C@@H]1OC(F)(F)F: 33.1